Geometry (computed, isolated molecules, Å, at the energy minimum):

24
C6H10N4OS3
C -0.4100 1.4573 0.5280
H 1.3696 -0.5694 1.1722
H -0.5323 -3.5642 2.4027
N 1.6512 4.3047 -2.8741
C -0.1484 0.1188 -0.1451
N 0.4713 4.0709 -2.4081
S -0.9911 2.7168 -0.6311
N -0.7625 -3.0224 0.4063
C 0.3879 -0.9117 0.8435
H -1.4629 -2.5543 -0.1566
S -0.6587 -1.1473 2.3136
H 0.7241 -2.2535 -0.8499
H -1.6551 0.2716 -1.3570
O -1.3291 -0.3920 -0.7411
N 1.6948 2.6403 -1.0811
S 2.7562 3.3729 -2.0665
C 0.5151 3.1337 -1.3987
H 0.6242 0.2521 -0.9106
H 1.2862 -2.8730 0.7120
H 0.4778 1.8304 1.0352
H -1.2187 1.3438 1.2495
C 0.4927 -2.3168 0.2121
H -2.1719 -3.0320 1.9548
C -1.1104 -2.8766 1.7901

Structure: O[C@@H](CSc1nnsn1)[C@@H]1CNCS1

24
C6H10N4OS3
O 0.8696 0.5532 1.9597
C 1.7789 -0.8923 -2.3712
H 2.6154 -0.7230 0.7976
H 1.1482 -1.5513 -2.9595
H 2.6805 -0.6477 -2.9275
C -0.7928 1.5600 0.5112
N -4.6899 -1.2942 1.3420
H -1.2601 1.5076 -0.4694
C 0.2915 0.5019 0.6657
N -2.7818 -0.5147 0.0223
S -2.0755 1.4429 1.7815
H -0.1483 -0.4839 0.4762
H 1.8810 1.7059 -0.0992
N 2.1246 -1.4734 -1.1042
C -3.0045 0.1071 1.1614
N -4.0731 -0.3195 1.9197
H 3.4562 0.0213 -0.5716
S -3.9394 -1.6461 -0.0915
C 1.4358 0.7338 -0.3139
H 1.3178 -1.9500 -0.7204
H -0.3607 2.5508 0.6573
C 2.5018 -0.3766 -0.2264
H 0.1552 0.4926 2.6023
S 0.8697 0.6955 -2.0421

Structure: O[C@@H](CSc1nnsn1)[C@H]1CNCS1

15
C4H8O3
C -0.3865 -1.5245 -0.4916
H 0.1222 -2.2541 -1.1209
C -0.0409 -0.1597 -1.0207
H -0.1196 0.7365 -2.7031
C 0.4227 0.9100 -0.3609
H -0.4220 -1.1200 1.3993
H 1.4343 0.2418 1.4209
O -0.0056 -1.7817 0.8317
O -0.3175 -0.1373 -2.3571
H 1.0991 1.9703 1.3515
O -0.4510 0.7181 1.9247
H 0.5864 1.8149 -0.9372
H -1.4614 -1.6700 -0.6484
C 0.7041 0.9831 1.1109
H -1.1642 1.2727 1.6007

Structure: OC/C=C(/O)CO

38
C14H19BN2O2
B 2.3414 -2.5062 -1.7468
H -2.5160 1.0714 -1.0922
H -1.8099 3.2606 3.1842
H 4.9622 -2.4808 -2.3522
H -1.0028 3.7664 0.2976
H -2.5189 3.2232 -0.4224
C 0.6552 -0.5988 0.4484
C 0.8750 -1.8834 -1.7554
H -2.3678 -0.4314 -2.9934
C -0.9343 -0.3467 -1.3676
H 5.3698 -1.7495 -0.7837
N 0.2884 -2.2959 -2.8706
H -3.3320 0.7190 2.2643
C 0.2438 -0.9419 -0.8693
H -3.9042 2.3919 2.2205
C -3.3553 1.6297 1.6656
C 4.6856 -2.4137 -1.3024
H 1.7476 -3.8460 -2.9416
C -1.2541 2.4624 2.6923
H 1.7696 -2.3579 0.9997
C -1.4440 -0.8378 -2.5974
H 1.6661 -1.1167 2.2471
H -1.2332 1.6082 3.3695
C 1.7763 -1.2835 1.1774
C -1.1837 1.0415 0.5936
N -0.9084 -1.8045 -3.2907
H -2.5444 4.1721 1.0636
C -2.0032 3.3957 0.5213
C -1.6241 0.6451 -0.6503
H 0.2676 0.6175 2.1246
H 2.7468 -0.9134 0.8591
O 2.5548 -3.6463 -2.4489
O 3.3777 -1.8659 -1.1601
H -3.9036 1.4180 0.7484
H 4.7353 -3.4086 -0.8644
C -0.0579 0.3757 1.1230
C -1.9338 2.1203 1.3684
H -0.2319 2.8103 2.5408

Structure: COB(O)c1nncc2cc(C(C)(C)C)cc(C)c12